Proton affinities (calculated, gas phase, 298.15 K, from a machine-learned potential, ±3 kJ/mol)

C#Cc1ccc(P(C)CC=O)cc1C:

ion formed	atom	proton affinity (kJ/mol)
C#Cc1ccc([PH+](C)CC=O)cc1C	P	950.3
C#Cc1ccc(P(C)CC=[OH+])cc1C	O	852.3

C#Cc1ccc(SC)c(NC(=O)C2CCSCS2)c1:

ion formed	atom	proton affinity (kJ/mol)
C#Cc1ccc(SC)c(NC(=[OH+])C2CCSCS2)c1	O	894.7
C#Cc1ccc(SC)c(NC(=O)C2CC[SH+]CS2)c1	S	860.6
C#Cc1ccc(SC)c(NC(=O)C2CCSC[SH+]2)c1	S	849.9

C#Cc1ccc2ncc(NO)nc2c1NN:

ion formed	atom	proton affinity (kJ/mol)
C#Cc1ccc2ncc(NO)[nH+]c2c1NN	N	967.3
C#Cc1ccc2ncc(NO)nc2c1N[NH3+]	N	940.0
C#Cc1ccc2ncc(NO)nc2c1[NH2+]N	N	929.2
C#Cc1ccc2[nH+]cc(NO)nc2c1NN	N	926.0
C#Cc1ccc2ncc([NH2+]O)nc2c1NN	N	858.6

C#Cc1cccc(C(=O)O)c1N:

ion formed	atom	proton affinity (kJ/mol)
C#Cc1cccc(C(=O)O)c1[NH3+]	N	893.9

C#Cc1cccc(C(=O)Oc2nncnc2C=C)c1:

ion formed	atom	proton affinity (kJ/mol)
C#Cc1cccc(C(=O)Oc2[nH+]ncnc2C=C)c1	N	916.7
C#Cc1cccc(C(=O)Oc2n[nH+]cnc2C=C)c1	N	913.2
C#Cc1cccc(C(=O)Oc2nnc[nH+]c2C=C)c1	N	863.3

C#Cc1cccc(C(O)CCO)c1C#C:

ion formed	atom	proton affinity (kJ/mol)
C#Cc1cccc(C([OH2+])CCO)c1C#C	O	890.2

C#Cc1cccc(CB(O)OCCc2ncc3[nH]ncc3n2)c1:

ion formed	atom	proton affinity (kJ/mol)
C#Cc1cccc(CB(O)OCCc2nc3cn[nH]c3c[nH+]2)c1	N	956.0
C#Cc1cccc(CB(O)OCCc2ncc3[nH]ncc3[nH+]2)c1	N	954.2
C#Cc1cccc(CB(O)OCCc2ncc3[nH][nH+]cc3n2)c1	N	891.1
C#Cc1cccc(CB(O)[OH+]CCc2ncc3[nH]ncc3n2)c1	O	824.7